## Bond strengths, computed (isolated molecules, 298.15 K, some bonds left out, ±2 kJ/mol)

### CC(C)(C)c1cccc([N+](=O)[O-])n1

bond	radicals formed	bond dissociation enthalpy (kJ/mol)
C-N	CC(C)(C)c1ccc[c]n1 + O=[N+][O-]	278.9
C-C	methyl radical, [CH3] + C[C](C)c1cccc([N+](=O)[O-])n1	316.7
C-C	tert-butyl radical, C[C](C)C + O=[N+]([O-])c1ccc[c]n1	413.1
C-H	[CH2]C(C)(C)c1cccc([N+](=O)[O-])n1 + hydrogen atom, [H]	428.4
C-H	CC(C)(C)c1c[c]cc([N+](=O)[O-])n1 + hydrogen atom, [H]	471.8
C-H	CC(C)(C)c1[c]ccc([N+](=O)[O-])n1 + hydrogen atom, [H]	472.5
C-H	CC(C)(C)c1cc[c]c([N+](=O)[O-])n1 + hydrogen atom, [H]	483.6

### O=C(Cl)Cc1ccncc1

bond	radicals formed	bond dissociation enthalpy (kJ/mol)
C-C	O=[C]Cl + [CH2]c1ccncc1	308.6
C-Cl	O=[C]Cc1ccncc1 + chlorine atom, [Cl]	350.3
C-H	O=C(Cl)[CH]c1ccncc1 + hydrogen atom, [H]	356.5
C-C	[CH2]C(=O)Cl + [c]1ccncc1	403.8
C-H	O=C(Cl)Cc1c[c]ncc1 + hydrogen atom, [H]	450.1
C-H	O=C(Cl)Cc1[c]cncc1 + hydrogen atom, [H]	474.4

### O=Cc1ccc(S)cn1

bond	radicals formed	bond dissociation enthalpy (kJ/mol)
S-H	O=Cc1ccc([S])cn1 + hydrogen atom, [H]	342.6
C-S	O=Cc1cc[c]cn1 + sulfanyl radical, [SH]	370.7
C-H	O=[C]c1ccc(S)cn1 + hydrogen atom, [H]	390.7
C-C	formyl radical, [CH]=O + Sc1cc[c]nc1	398.4
C-H	O=Cc1ccc(S)[c]n1 + hydrogen atom, [H]	450.8
C-H	O=Cc1c[c]c(S)cn1 + hydrogen atom, [H]	471.6
C-H	O=Cc1[c]cc(S)cn1 + hydrogen atom, [H]	481.7

### C#Cn1c([N+](=O)[O-])cnc1C(C)(C)C(CO)SC

bond	radicals formed	bond dissociation enthalpy (kJ/mol)
C-C	C#Cn1c([N+](=O)[O-])cnc1[C](C)C + CS[CH]CO	276.6
C-S	C#Cn1c([N+](=O)[O-])cnc1C(C)(C)[CH]CO + C[S]	296.5
C-C	C#Cn1c([N+](=O)[O-])cnc1[C](C)C(CO)SC + methyl radical, [CH3]	303.1
C-S	C#Cn1c([N+](=O)[O-])cnc1C(C)(C)C([S])CO + methyl radical, [CH3]	306.9
C-C	C#Cn1c([N+](=O)[O-])cnc1C(C)(C)[CH]SC + [CH2]O	326.4
C-H	C#Cn1c([N+](=O)[O-])cnc1C(C)(C)[C](CO)SC + hydrogen atom, [H]	382.8
C-H	C#Cn1c([N+](=O)[O-])cnc1C(C)(C)C([CH]O)SC + hydrogen atom, [H]	390.8
C-O	C#Cn1c([N+](=O)[O-])cnc1C(C)(C)C([CH2])SC + hydroxyl radical, [OH]	391.0
C-H	C#Cn1c([N+](=O)[O-])cnc1C(C)(C)C(CO)S[CH2] + hydrogen atom, [H]	394.0
C-H	C#Cn1c([N+](=O)[O-])cnc1C([CH2])(C)C(CO)SC + hydrogen atom, [H]	426.7
C-N	[C]#C + CSC(CO)C(C)(C)C1=NC=C([N+](=O)[O-])[N]1	429.4
O-H	C#Cn1c([N+](=O)[O-])cnc1C(C)(C)C(C[O])SC + hydrogen atom, [H]	440.9
C-C	C#Cn1[c]ncc1[N+](=O)[O-] + CSC(CO)[C](C)C	443.2
C-H	C#Cn1c([N+](=O)[O-])[c]nc1C(C)(C)C(CO)SC + hydrogen atom, [H]	497.0
C-H	[C]#Cn1c([N+](=O)[O-])cnc1C(C)(C)C(CO)SC + hydrogen atom, [H]	535.8

### C1COC2CSNC2C1

bond	radicals formed	bond dissociation enthalpy (kJ/mol)
N-H	C1COC2CS[N]C2C1 + hydrogen atom, [H]	331.8
C-H	[CH]1SNC2CCCOC12 + hydrogen atom, [H]	385.8
C-H	C1CO[C]2CSNC2C1 + hydrogen atom, [H]	404.0
C-H	[CH]1CCC2NSCC2O1 + hydrogen atom, [H]	404.8
C-H	C1COC2CSN[C]2C1 + hydrogen atom, [H]	406.1
C-H	[CH]1CCOC2CSNC12 + hydrogen atom, [H]	414.9
C-H	[CH]1COC2CSNC2C1 + hydrogen atom, [H]	416.5

### C=C(C=CC1CO1)B(O)O

bond	radicals formed	bond dissociation enthalpy (kJ/mol)
C-H	C=C(C=C[C]1CO1)B(O)O + hydrogen atom, [H]	368.6
C-H	C=C([C]=CC1CO1)B(O)O + hydrogen atom, [H]	412.3
C-H	C=C(C=CC1[CH]O1)B(O)O + hydrogen atom, [H]	431.9
C-B	C=[C]C=CC1CO1 + O[B]O	433.4
C-C	[CH]=CC(=C)B(O)O + [CH]1CO1	442.0
C-H	C=C(C=[C]C1CO1)B(O)O + hydrogen atom, [H]	450.0
C-C	C=[C]B(O)O + [CH]=CC1CO1	452.9
C-H	[CH]=C(C=CC1CO1)B(O)O + hydrogen atom, [H]	461.7
O-H	C=C(C=CC1CO1)B([O])O + hydrogen atom, [H]	479.5
B-O	C=C([B]O)C=CC1CO1 + hydroxyl radical, [OH]	618.9